Calculated reaction enthalpies from bond strengths (isolated molecules, 298.15 K, bond dissociation enthalpies in kJ/mol, ±2 kJ/mol)

C=CC1CC1c1ccc(OC)cc1 + water, O → vinyl alcohol, C=CO + (4-methoxyphenyl)cyclopropane, COc1ccc(C2CC2)cc1
Broken: C-C in C=CC1CC1c1ccc(OC)cc1 459.2, O-H in water, O 496.4
Formed: C-O in vinyl alcohol, C=CO 458.8, C-H in (4-methoxyphenyl)cyclopropane, COc1ccc(C2CC2)cc1 452.0
ΔH = 955.6 - 910.8 = 44.8 kJ/mol

N#CCC(N)CF + hydrogen bromide, Br → FCBr + N#CCCN
Broken: C-C in N#CCC(N)CF 355.2, Br-H in hydrogen bromide, Br 364.7
Formed: C-Br in FCBr 291.9, C-H in N#CCCN 386.2
ΔH = 719.9 - 678.1 = 41.8 kJ/mol

C[Si](C)(C)CC#CO + chlorine, ClCl → C[Si](C)(CCl)CC#CO + hydrogen chloride, Cl
Broken: C-H in C[Si](C)(C)CC#CO 423.4, Cl-Cl in chlorine, ClCl 242.0
Formed: C-Cl in C[Si](C)(CCl)CC#CO 342.3, H-Cl in hydrogen chloride, Cl 431.1
ΔH = 665.4 - 773.4 = -108.0 kJ/mol